Calculated reaction thermochemistry (gas phase, 298.15 K, ±3 kJ/mol)

| reaction | heat of reaction (kJ/mol) |
| --- | --- |
| CC(O)(C#N)C1CCC1 + ClCl -> N#CC(O)(CCl)C1CCC1 + Cl | -111.6 |
| CC(O)(C#N)C1CCC1 -> CC(C#N)=C1CCC1 + O | 28.7 |
| CC(O)(C#N)C1CCC1 + ClCl -> CC(O)(C#N)C1CC(Cl)C1 + Cl | -129.2 |
| CC(O)(C#N)C1CCC1 + [H][H] -> CCC(C)C(C)(O)C#N | -139.2 |